## Enthalpies of isomers (computed, isolated molecules, 298.15 K, ±0.2 kcal/mol)

### C7H11BO4

isomer: ΔH relative to the lowest isomer listed (kcal/mol)
- C=CCC(=O)/C=C\[C@@H](O)B(O)O: 0.0
- C=CCC(=O)/C=C/[C@@H](O)B(O)O: 3.8

### C16H24N2O4S

- CCOc1cc(C(=O)N[C@@H]2CC[C@@H]3C[C@@H](OCC)S[C@@H]3C2)no1: 0.0
- CCOc1cc(C(=O)N[C@@H]2CC[C@@H]3C[C@H](OCC)S[C@H]3C2)no1: 1.2
- CCOc1cc(C(=O)N[C@@H]2CC[C@@H]3C[C@H](OCC)S[C@@H]3C2)no1: 4.0
- CCOc1cc(C(=O)N[C@@H]2CC[C@@H]3C[C@@H](OCC)S[C@H]3C2)no1: 4.4

### C8H10O3

- C#CC[C@@H](O)/C=C/C(=O)OC: 0.0
- C#CC[C@@H](O)/C=C\C(=O)OC: 0.6

### C12H14O2S

- C=CO[C@@H](/C=C/[S@](C)=O)c1ccccc1: 0.0
- C=CO[C@@H](/C=C/[S@@](C)=O)c1ccccc1: 0.8
- C=CO[C@@H](/C=C\[S@@](C)=O)c1ccccc1: 1.5
- C=CO[C@@H](/C=C\[S@](C)=O)c1ccccc1: 2.2

### C6H9F3N2O2

- O=CC[C@@H]1CN[C@H](OC(F)(F)F)N1: 0.0
- O=CC[C@@H]1CN[C@@H](OC(F)(F)F)N1: 0.0

### C7H13NO4

- CO[C@@H]1OC[C@@H](C=O)C[C@@H]1NO: 0.0
- CO[C@@H]1OC[C@H](C=O)C[C@@H]1NO: 0.7
- CO[C@@H]1OC[C@H](C=O)C[C@H]1NO: 1.4
- CO[C@@H]1OC[C@@H](C=O)C[C@H]1NO: 1.8